Computed geometry and vibrations (gas phase, Å, at the energy minimum)

NCc1csc(F)n1, C4H5FN2S:

Harmonic vibrations (cm^-1): 71, 134, 228, 284, 323, 368, 416, 546, 571, 589, 702, 742, 764, 854, 898, 910, 993, 1112, 1148, 1181, 1269, 1351, 1372, 1397, 1489, 1563, 1597, 1670, 3057, 3106, 3256, 3498, 3581
Zero-point energy: 2.544 eV
Entropy at 298.15 K (vibrations below 60 cm^-1 counted as 60): 360.8 J/(mol K)
Rotational constants (GHz): 3.378, 1.211, 0.936

13
C4H5FN2S
N -1.21 0.80 -1.68
N -0.60 0.00 1.18
C 1.37 -0.81 0.26
S 1.24 -1.73 1.71
H -1.96 0.85 -1.00
F -0.89 -1.14 3.13
H 0.87 0.93 -1.71
C -0.22 -0.87 2.03
C 0.06 1.00 -0.99
H 2.19 -0.95 -0.42
C 0.32 0.05 0.14
H 0.07 2.02 -0.60
H -1.24 -0.14 -2.06

CC(=O)O[C@@H]1CC[C@@H](CCl)C1=O, C8H11ClO3:

Harmonic vibrations (cm^-1): 37, 51, 73, 92, 104, 142, 196, 228, 252, 286, 345, 388, 493, 508, 535, 575, 614, 666, 703, 737, 769, 870, 885, 915, 952, 971, 997, 1032, 1058, 1074, 1099, 1143, 1164, 1190, 1198, 1232, 1277, 1300, 1318, 1326, 1330, 1339, 1375, 1393, 1415, 1480, 1480, 1487, 1499, 1512, 1793, 1820, 3028, 3064, 3067, 3071, 3082, 3096, 3119, 3139, 3143, 3160, 3184
Zero-point energy: 5.014 eV
Entropy at 298.15 K (vibrations below 60 cm^-1 counted as 60): 462.4 J/(mol K)
Rotational constants (GHz): 1.885, 0.460, 0.434

23
C8H11ClO3
C 0.52 0.17 -1.97
O 0.99 -0.74 1.68
H 1.44 0.01 -2.52
H -1.28 -1.69 3.58
H 0.44 -2.08 3.80
H 1.61 1.18 -0.41
H -0.36 -1.84 -1.80
H -1.88 -0.41 -0.59
H 0.54 3.38 -0.53
C 0.52 2.71 -1.38
O -0.79 1.62 1.02
C 0.09 -1.07 -1.17
H 1.30 2.97 -2.09
H 0.95 -1.50 -0.66
C -0.88 -0.51 -0.15
C -0.06 -1.30 1.89
C -0.39 0.91 0.14
H -0.61 -3.13 2.83
C -0.39 -2.10 3.11
Cl -1.04 2.99 -2.22
O -1.09 -1.29 1.03
C 0.64 1.27 -0.92
H -0.26 0.44 -2.69

CC(=O)O[C@@H]1CC[C@H](CCl)C1=O, C8H11ClO3:

Harmonic vibrations (cm^-1): 44, 58, 80, 94, 116, 147, 164, 221, 241, 292, 348, 363, 451, 504, 574, 608, 615, 635, 735, 743, 814, 838, 886, 900, 950, 978, 1006, 1031, 1073, 1076, 1081, 1140, 1158, 1187, 1207, 1238, 1261, 1278, 1312, 1327, 1336, 1351, 1367, 1390, 1416, 1480, 1488, 1492, 1501, 1513, 1792, 1813, 3057, 3064, 3068, 3085, 3089, 3107, 3121, 3140, 3144, 3174, 3184
Zero-point energy: 5.018 eV
Entropy at 298.15 K (vibrations below 60 cm^-1 counted as 60): 463.0 J/(mol K)
Rotational constants (GHz): 1.531, 0.476, 0.450

23
C8H11ClO3
C -1.35 1.07 0.86
C 1.66 -0.49 -1.19
O 1.84 -0.63 0.14
Cl -3.79 1.35 -0.33
H -1.78 0.47 -1.18
H 3.17 -1.87 -1.74
C -1.60 -0.31 1.47
H -2.59 -0.69 1.22
H -1.69 2.22 -0.93
H 2.73 -0.69 -3.00
H -0.68 -1.50 -0.10
O 0.61 -0.14 -1.67
H 1.14 -0.24 1.97
H -0.33 -2.10 1.52
C -2.01 1.28 -0.50
H 3.72 -0.21 -1.59
H -1.65 1.89 1.52
H -1.54 -0.25 2.56
C 0.16 1.12 0.66
O 0.82 2.08 0.36
C 0.73 -0.28 0.96
C -0.48 -1.21 0.93
C 2.90 -0.84 -1.94